## Enthalpies of isomers (computed, gas phase, 298.15 K, from a machine-learned potential, ±0.02 eV)

### C9H13F3

isomer	relative enthalpy (eV)
CC[C@@H]1C=CCC[C@H]1C(F)(F)F	0.000
C=C(C)[C@@H]1CC[C@H](C(F)(F)F)C1	0.088
CC(C)(C)C=C=CCC(F)(F)F	1.107

### C11H18O2S2

isomer	relative enthalpy (eV)
COC(=O)[C@@]12CCCC[C@@H]1[C@@H](SC)SC2	0.000
CSC(C)(C)[C@@H]1CO[C@@H]2SCC[C@@]21C=O	1.115

### C15H24N4O3S2

isomer	relative enthalpy (eV)
C[C@@H](CNC(=O)N[C@@H]1COCSC[C@H]2COCC[C@@H]21)c1ncsn1	0.000
C[C@@H](CNC(=O)N[C@@H]1COCSC[C@H]2COCC[C@H]21)c1ncsn1	0.037
C[C@@H](CNC(=O)N[C@@H]1COCSC[C@@H]2COCC[C@@H]21)c1ncsn1	0.055
C[C@@H](CNC(=O)N[C@@H]1COCSC[C@@H]2COCC[C@H]21)c1ncsn1	0.111